Computed positions (Å), relaxed positions (Å), forces (eV/Å, ±0.009) and work on the way back, half of force times distance (eV), distorted molecules. Atoms in the order of the SMILES, hydrogens last

C#C/C(CC(N)=O)=N/C

atom,x (Å),y (Å),z (Å),x0 (Å),y0 (Å),z0 (Å),Fx (eV/Å),Fy (eV/Å),Fz (eV/Å),work (eV)
C1,1.228,2.623,-1.160,1.226,2.558,-1.149,-2.211,-5.612,4.599,0.210
C2,0.877,1.681,-0.368,0.880,1.691,-0.385,1.303,3.922,-3.424,0.051
C3,0.343,0.594,0.446,0.374,0.630,0.452,1.354,0.983,0.211,0.039
C4,-1.000,0.113,0.119,-1.023,0.145,0.108,-1.636,1.319,-1.701,0.049
C5,-0.959,-0.997,-0.921,-0.985,-0.980,-0.919,-0.701,-0.650,0.093,0.004
N6,-0.529,-0.630,-2.162,-0.522,-0.617,-2.144,0.691,1.712,0.470,0.018
O7,-1.362,-2.121,-0.643,-1.353,-2.106,-0.656,0.468,0.682,-0.381,0.010
N8,1.100,0.173,1.375,1.130,0.181,1.375,0.933,-0.217,0.377,0.013
C9,0.684,-0.934,2.227,0.644,-0.917,2.198,-1.587,0.575,-1.385,0.057
H10,1.568,3.337,-1.809,1.567,3.335,-1.789,0.615,1.310,-1.062,-0.012
H11,-1.503,-0.254,0.982,-1.529,-0.236,0.988,-0.362,-0.340,0.524,0.003
H12,-1.607,0.996,-0.309,-1.592,0.981,-0.298,0.852,-1.359,0.625,0.020
H13,-0.362,-1.362,-2.816,-0.353,-1.352,-2.807,0.104,-0.276,-0.315,-0.002
H14,-0.036,0.289,-2.289,-0.061,0.265,-2.274,-0.809,-1.605,0.198,0.031
H15,0.060,-1.636,1.665,0.032,-1.636,1.654,0.050,-0.121,0.214,-0.002
H16,0.074,-0.503,3.007,0.061,-0.512,3.027,-0.121,-0.041,0.524,0.006
H17,1.504,-1.454,2.634,1.504,-1.428,2.620,1.055,-0.280,0.435,-0.007

Sum of the work: 0.487 eV. Energy above the relaxed shape: 0.499 eV

CC#C[C@H]1C=C([S@@](C)=O)C1

atom,x (Å),y (Å),z (Å),x0 (Å),y0 (Å),z0 (Å),Fx (eV/Å),Fy (eV/Å),Fz (eV/Å),work (eV)
C1,-2.340,3.249,-1.922,-2.340,3.249,-1.922,0.025,0.011,0.013,0.000
C2,-1.597,2.386,-1.008,-1.597,2.386,-1.008,-0.023,0.021,-0.028,0.000
C3,-0.985,1.673,-0.251,-0.985,1.673,-0.251,0.001,-0.002,0.011,0.000
C4,-0.251,0.788,0.641,-0.251,0.788,0.641,-0.006,0.022,0.019,0.000
C5,-0.734,-0.654,0.723,-0.734,-0.654,0.723,-0.034,0.015,0.003,0.000
C6,0.427,-1.151,0.281,0.427,-1.151,0.281,0.270,0.147,-0.040,0.000
S7,0.886,-2.818,-0.046,0.886,-2.818,-0.046,6.065,4.837,-3.106,0.000
C8,2.261,-2.850,1.116,2.261,-2.850,1.116,0.108,0.162,-0.073,0.000
O9,-0.098,-3.605,0.468,-0.184,-3.674,0.512,-6.371,-5.201,3.118,0.522
C10,1.093,0.195,0.078,1.093,0.195,0.078,-0.058,-0.008,0.001,0.000
H11,-3.196,2.722,-2.337,-3.196,2.722,-2.337,-0.014,-0.009,-0.005,0.000
H12,-2.704,4.136,-1.405,-2.704,4.136,-1.405,-0.003,-0.003,0.002,0.000
H13,-1.708,3.573,-2.746,-1.708,3.573,-2.746,0.000,-0.003,-0.002,0.000
H14,-0.118,1.254,1.617,-0.118,1.254,1.617,-0.003,0.009,0.003,0.000
H15,-1.671,-1.101,1.019,-1.671,-1.101,1.019,0.001,0.015,0.004,0.000
H16,2.706,-3.839,1.056,2.706,-3.839,1.056,-0.001,0.003,-0.002,0.000
H17,1.868,-2.663,2.113,1.868,-2.663,2.113,0.006,0.003,0.028,0.000
H18,2.988,-2.092,0.828,2.988,-2.092,0.828,0.049,-0.014,0.041,0.000
H19,1.974,0.394,0.689,1.974,0.394,0.689,-0.009,-0.001,-0.004,0.000
H20,1.284,0.470,-0.957,1.284,0.470,-0.957,-0.002,-0.003,0.017,0.000

Sum of the work: 0.522 eV. Energy above the relaxed shape: 0.456 eV